Reaction energies, computed (gas phase, 298.15 K, ±0.8 kcal/mol):

reaction: type; heat of reaction (kcal/mol)
C=CC(C)CC(CC)S(C)(=O)=O = C=CC(C)CC(C=C)S(C)(=O)=O + hydrogen ([H][H]): reverse of the hydrogenation of the C=C bond; 28.2
C=CC(C)C(Cl)C(C=C)S(C)(=O)=O + hydrogen chloride (Cl) = C=CC(C)CC(C=C)S(C)(=O)=O + chlorine (ClCl): reverse of the chlorination of a saturated carbon; 25.4
FC(F)(F)OPCCl + hydrogen chloride (Cl) = CPOC(F)(F)F + chlorine (ClCl): reverse of the chlorination of a saturated carbon; 24.2
CC(=O)Nc1cccc(CCN)c1 + 2 water (O) = CC(=O)Nc1cccc(CC[N+](=O)[O-])c1 + 3 hydrogen ([H][H]): reverse of the reduction of the nitro group with hydrogen; 102.7
CC(=O)Nc1cccc(C)c1 + CC[N+](=O)[O-] = CC(=O)Nc1cccc(CC[N+](=O)[O-])c1 + methane (C): reverse of the exchange of groups with methane; -3.4
CC(C)c1cncc(C(C)C)c1Cl + hydrogen chloride (Cl) = CC(C)c1cncc(C(C)C)c1 + chlorine (ClCl): reverse of the chlorination of the aromatic ring; 28.6
ethane (CC) + CCc1cncc(C(C)C)c1 = CC(C)c1cncc(C(C)C)c1 + methane (C): reverse of the exchange of groups with methane; -4.0
O=C(O)c1cc2c(Cl)ccc(O)c2[nH]1 + hydrogen chloride (Cl) = O=C(O)c1cc2cccc(O)c2[nH]1 + chlorine (ClCl): reverse of the chlorination of the aromatic ring; 28.1
CNC(=O)c1cc2cccc(O)c2[nH]1 + water (O) = O=C(O)c1cc2cccc(O)c2[nH]1 + methylamine (CN): reverse of the condensation of the acid with methylamine; 7.1
CP(C)c1cc(-c2ccc([N+](=O)[O-])cc2[N+](=O)[O-])on1 + water (O) = CP(C)c1cc(-c2ccc([N+](=O)[O-])cc2)on1 + nitric acid (O[N+](=O)[O-]): reverse of the nitration of the aromatic ring with nitric acid; 21.3
CP(C)c1cc(-c2ccc([N+](=O)[O-])c(Cl)c2)on1 + hydrogen chloride (Cl) = CP(C)c1cc(-c2ccc([N+](=O)[O-])cc2)on1 + chlorine (ClCl): reverse of the chlorination of the aromatic ring; 21.7
acetylene (C#C) + CC1CCC(C)CC1 = C#CC1CCC(C)CC1 + methane (C): reverse of the exchange of groups with methane; -6.8
C=CC1CCC(C)CC1 = C#CC1CCC(C)CC1 + hydrogen ([H][H]): reverse of the hydrogenation of the C#C bond to C=C; 40.0
O=C1OC(Cl)C(c2ccco2)C1c1ccccc1 + hydrogen chloride (Cl) = O=C1OCC(c2ccco2)C1c1ccccc1 + chlorine (ClCl): reverse of the chlorination of a saturated carbon; 29.7
O=C1OCC(c2ccco2)C1c1cccc(Cl)c1 + hydrogen chloride (Cl) = O=C1OCC(c2ccco2)C1c1ccccc1 + chlorine (ClCl): reverse of the chlorination of the aromatic ring; 29.5